Computed bond dissociation enthalpies (isolated molecules, 298.15 K, machine-learned potential, ±0.5 kcal/mol)

**C=C(C)C=CC(=C)N**

| bond | radicals formed | bond dissociation enthalpy (kcal/mol) |
| --- | --- | --- |
| C-C | C=[C]C + [CH]=CC(=C)N | 114.1 |
| C-H | [CH]=C(N)C=CC(=C)C + [H] | 114.0 |
| C-C | [CH]=CC(=C)C + C=[C]N | 113.7 |
| C-H | [CH]=C(C)C=CC(=C)N + [H] | 112.7 |
| C-H | C=C(N)[C]=CC(=C)C + [H] | 105.6 |
| C-H | C=C(C)[C]=CC(=C)N + [H] | 103.4 |
| C-H | [CH2]C(=C)C=CC(=C)N + [H] | 90.9 |
| C-N | C=[C]C=CC(=C)C + [NH2] | 90.8 |
| N-H | C=C(C)C=CC(=C)[NH] + [H] | 90.5 |
| C-C | C=[C]C=CC(=C)N + [CH3] | 88.4 |

**C=C(C)C=CC1CC1**

| bond | radicals formed | bond dissociation enthalpy (kcal/mol) |
| --- | --- | --- |
| C-C | C=[C]C + [CH]=CC1CC1 | 113.0 |
| C-H | [CH]=C(C)C=CC1CC1 + [H] | 112.7 |
| C-C | [CH]=CC(=C)C + [CH]1CC1 | 110.2 |
| C-H | C=C(C)C=CC1[CH]C1 + [H] | 107.9 |
| C-H | C=C(C)C=[C]C1CC1 + [H] | 106.7 |
| C-H | C=C(C)[C]=CC1CC1 + [H] | 103.0 |
| C-H | [CH2]C(=C)C=CC1CC1 + [H] | 90.9 |
| C-C | C=[C]C=CC1CC1 + [CH3] | 90.4 |
| C-H | C=C(C)C=C[C]1CC1 + [H] | 90.2 |

**C=C(C)C=CC=O**

| bond | radicals formed | bond dissociation enthalpy (kcal/mol) |
| --- | --- | --- |
| C-C | C=[C]C + [CH]=CC=O | 115.8 |
| C-H | C=C(C)C=[C]C=O + [H] | 113.0 |
| C-H | [CH]=C(C)C=CC=O + [H] | 112.8 |
| C-H | C=C(C)[C]=CC=O + [H] | 104.0 |
| C-C | [CH]=CC(=C)C + [CH]=O | 98.5 |
| C-H | [CH2]C(=C)C=CC=O + [H] | 91.1 |
| C-H | C=C(C)C=C[C]=O + [H] | 90.5 |
| C-C | C=[C]C=CC=O + [CH3] | 89.9 |

**C=C(C)C=CS**

| bond | radicals formed | bond dissociation enthalpy (kcal/mol) |
| --- | --- | --- |
| C-C | C=[C]C + [CH]=CS | 113.9 |
| C-H | [CH]=C(C)C=CS + [H] | 113.0 |
| C-H | C=C(C)C=[C]S + [H] | 104.6 |
| C-H | C=C(C)[C]=CS + [H] | 103.9 |
| C-H | [CH2]C(=C)C=CS + [H] | 91.0 |
| C-C | C=[C]C=CS + [CH3] | 88.8 |
| C-S | [CH]=CC(=C)C + [SH] | 87.1 |
| S-H | C=C(C)C=C[S] + [H] | 77.3 |

**C=C(C=CC#N)CO**

| bond | radicals formed | bond dissociation enthalpy (kcal/mol) |
| --- | --- | --- |
| C-C | [CH]=CC(=C)CO + [C]#N | 132.7 |
| C-C | C=[C]CO + [CH]=CC#N | 117.8 |
| C-H | [CH]=C(C=CC#N)CO + [H] | 112.7 |
| C-H | C=C(C=[C]C#N)CO + [H] | 106.9 |
| O-H | C=C(C=CC#N)C[O] + [H] | 106.0 |
| C-H | C=C([C]=CC#N)CO + [H] | 105.5 |
| C-C | C=[C]C=CC#N + [CH2]O | 85.3 |
| C-H | C=C([CH]O)C=CC#N + [H] | 83.3 |
| C-O | [CH2]C(=C)C=CC#N + [OH] | 82.4 |

**C=C(C=CC)CC**

| bond | radicals formed | bond dissociation enthalpy (kcal/mol) |
| --- | --- | --- |
| C-C | C=[C]CC + [CH]=CC | 113.2 |
| C-H | [CH]=C(C=CC)CC + [H] | 112.4 |
| C-H | C=C(C=[C]C)CC + [H] | 107.9 |
| C-H | C=C([C]=CC)CC + [H] | 103.0 |
| C-C | [CH]=CC(=C)CC + [CH3] | 101.5 |
| C-H | [CH2]CC(=C)C=CC + [H] | 101.3 |
| C-C | C=[C]C=CC + [CH2]C | 90.4 |
| C-H | C=C([CH]C)C=CC + [H] | 87.9 |
| C-H | [CH2]C=CC(=C)CC + [H] | 82.7 |
| C-C | [CH2]C(=C)C=CC + [CH3] | 77.9 |

**C=C(C=CC=O)C1CO1**

| bond | radicals formed | bond dissociation enthalpy (kcal/mol) |
| --- | --- | --- |
| C-C | C=[C]C1CO1 + [CH]=CC=O | 116.2 |
| C-H | [CH]=C(C=CC=O)C1CO1 + [H] | 113.4 |
| C-H | C=C(C=[C]C=O)C1CO1 + [H] | 112.7 |
| C-H | C=C(C=CC=O)C1[CH]O1 + [H] | 104.4 |
| C-H | C=C([C]=CC=O)C1CO1 + [H] | 103.5 |
| C-C | [CH]=CC(=C)C1CO1 + [CH]=O | 97.9 |
| C-H | C=C(C=CC=O)[C]1CO1 + [H] | 95.4 |
| C-C | C=[C]C=CC=O + [CH]1CO1 | 94.8 |
| C-H | C=C(C=C[C]=O)C1CO1 + [H] | 90.5 |

**C=C(C=CC=O)[N+](=O)[O-]**

| bond | radicals formed | bond dissociation enthalpy (kcal/mol) |
| --- | --- | --- |
| C-C | C=[C][N+](=O)[O-] + [CH]=CC=O | 119.8 |
| C-H | [CH]=C(C=CC=O)[N+](=O)[O-] + [H] | 113.7 |
| C-H | C=C(C=[C]C=O)[N+](=O)[O-] + [H] | 110.9 |
| C-H | C=C([C]=CC=O)[N+](=O)[O-] + [H] | 103.7 |
| C-C | [CH]=CC(=C)[N+](=O)[O-] + [CH]=O | 97.0 |
| C-H | C=C(C=C[C]=O)[N+](=O)[O-] + [H] | 91.1 |
| C-N | C=[C]C=CC=O + O=[N+][O-] | 54.4 |